**Enthalpies of isomers (computed, isolated molecules, 298.15 K)**

C10H19N2O2P (±0.7 kcal/mol)

isomer: ΔH relative to the lowest isomer listed (kcal/mol)
- CP(C)c1cc(NCOC(C)(C)C)no1: 0.0
- CN[C@@H](Cc1cnoc1CCO)P(C)C: 5.0

C8H12O4 (±0.2 kcal/mol)

- CO[C@@H]1C[C@@H](C(=O)O)CCC1=O: 0.0
- CO[C@@H]1C[C@H](C(=O)O)CCC1=O: 1.0